**Enthalpies of isomers, computed (gas phase, 298.15 K)**

C6H7NOS (±0.8 kJ/mol):

{"isomer": "C#C[C@@H]1NC(=O)[C@H]1SC", "relative_enthalpy_kj_per_mol": 0}
{"isomer": "C#C[C@@H]1NC(=O)[C@@H]1SC", "relative_enthalpy_kj_per_mol": 3}

C5H10N2O2Si (±1.9 kJ/mol):

{"isomer": "CC(=O)NCO[SiH2]CC#N", "relative_enthalpy_kj_per_mol": 0}
{"isomer": "NC[C@@H]1C(=O)NC(=O)[C@@H]1[SiH3]", "relative_enthalpy_kj_per_mol": 64}
{"isomer": "C=C[C@@H](N/C=C/[SiH3])[N+](=O)[O-]", "relative_enthalpy_kj_per_mol": 526}

C7H10O3 (±0.8 kJ/mol):

{"isomer": "C=C(/C=C/C(=O)OC)OC", "relative_enthalpy_kj_per_mol": 0}
{"isomer": "C=C(/C=C\\C(=O)OC)OC", "relative_enthalpy_kj_per_mol": 28}